**Enthalpies of homolysis, calculated (isolated molecules, 298.15 K, some bonds left out, machine-learned potential, ±0.5 kcal/mol)**

**FC(F)C1C=CCCC1S**

bond,radicals formed,enthalpy of homolysis (kcal/mol)
C-S,FC(F)C1[CH]CCC=C1 + [SH],73.9
C-C,F[CH]F + SC1[CH]C=CCC1,78.5
C-H,FC(F)[C]1C=CCCC1S + [H],83.4
C-H,FC(F)C1C=C[CH]CC1S + [H],83.9
S-H,FC(F)C1C=CCCC1[S] + [H],87.8
C-H,FC(F)C1C=CCC[C]1S + [H],93.6
C-H,FC(F)C1C=CC[CH]C1S + [H],99.2
C-H,F[C](F)C1C=CCCC1S + [H],102.0
C-H,FC(F)C1C=[C]CCC1S + [H],110.0
C-H,FC(F)C1[C]=CCCC1S + [H],110.9
C-F,[F] + F[CH]C1C=CCCC1S,121.8

**CC1CCCCC(O)C1**

bond,radicals formed,enthalpy of homolysis (kcal/mol)
C-C,[CH3] + OC1C[CH]CCCC1,85.8
C-H,CC1CCCC[C](O)C1 + [H],92.3
C-O,CC1C[CH]CCCC1 + [OH],93.0
C-H,CC1CC[CH]CC(O)C1 + [H],96.1
C-H,CC1C[CH]CCC(O)C1 + [H],96.2
C-H,CC1[CH]CCCC(O)C1 + [H],96.4
C-H,CC1CCC[CH]C(O)C1 + [H],96.6
C-H,CC1[CH]C(O)CCCC1 + [H],96.9
C-H,[CH2]C1CCCCC(O)C1 + [H],101.7
O-H,CC1CCCCC([O])C1 + [H],105.3

**c1cc2c(cn1)NCN2**

bond,radicals formed,enthalpy of homolysis (kcal/mol)
N-H,c1cc2c(cn1)[N]CN2 + [H],77.2
N-H,c1cc2c(cn1)NC[N]2 + [H],78.9
C-H,[CH]1Nc2ccncc2N1 + [H],85.0
C-H,[c]1cc2c(cn1)NCN2 + [H],107.1
C-H,[c]1nccc2c1NCN2 + [H],107.6
C-H,[c]1cncc2c1NCN2 + [H],114.1

**COB(O)C1CCC1**

bond,radicals formed,enthalpy of homolysis (kcal/mol)
C-H,COB(O)[C]1CCC1 + [H],91.4
C-H,[CH2]OB(O)C1CCC1 + [H],97.6
C-H,COB(O)C1[CH]CC1 + [H],98.8
C-H,COB(O)C1C[CH]C1 + [H],99.7
C-B,CO[B]O + [CH]1CCC1,102.1
O-H,COB([O])C1CCC1 + [H],111.6
B-O,C[O] + O[B]C1CCC1,136.4
B-O,CO[B]C1CCC1 + [OH],147.3

**CS(=O)(=O)C1CCCC(Cl)O1**

bond,radicals formed,enthalpy of homolysis (kcal/mol)
C-S,C[S](=O)=O + ClC1CCC[CH]O1,68.5
C-S,[CH3] + O=[S](=O)C1CCCC(Cl)O1,73.4
C-Cl,CS(=O)(=O)C1CCC[CH]O1 + [Cl],85.2
C-H,CS(=O)(=O)[C]1CCCC(Cl)O1 + [H],96.2
C-H,CS(=O)(=O)C1CCC[C](Cl)O1 + [H],97.7
C-H,CS(=O)(=O)C1CC[CH]C(Cl)O1 + [H],99.0
C-H,CS(=O)(=O)C1[CH]CCC(Cl)O1 + [H],99.5
C-H,CS(=O)(=O)C1C[CH]CC(Cl)O1 + [H],100.0
C-H,[CH2]S(=O)(=O)C1CCCC(Cl)O1 + [H],104.9

**C=C(C)c1cccc(C=CCC(=O)O)c1**

bond,radicals formed,enthalpy of homolysis (kcal/mol)
C-C,[CH2]C=Cc1cccc(C(=C)C)c1 + O=[C]O,73.3
C-H,C=C(C)c1cccc(C=C[CH]C(=O)O)c1 + [H],76.8
C-H,[CH2]C(=C)c1cccc(C=CCC(=O)O)c1 + [H],88.3
C-C,C=[C]c1cccc(C=CCC(=O)O)c1 + [CH3],93.5
C-C,[CH]=Cc1cccc(C(=C)C)c1 + [CH2]C(=O)O,97.9
C-H,C=C(C)c1cccc([C]=CCC(=O)O)c1 + [H],104.7
C-O,C=C(C)c1cccc(C=CC[C]=O)c1 + [OH],109.1
O-H,C=C(C)c1cccc(C=CCC([O])=O)c1 + [H],109.6
C-H,C=C(C)c1cccc(C=[C]CC(=O)O)c1 + [H],110.3
C-H,C=C(C)c1[c]c(C=CCC(=O)O)ccc1 + [H],111.4
C-H,C=C(C)c1[c]ccc(C=CCC(=O)O)c1 + [H],112.0
C-H,[CH]=C(C)c1cccc(C=CCC(=O)O)c1 + [H],112.3
C-H,C=C(C)c1c[c]cc(C=CCC(=O)O)c1 + [H],112.5
C-H,C=C(C)c1cc[c]c(C=CCC(=O)O)c1 + [H],112.6
C-C,C=[C]C + O=C(O)CC=Cc1c[c]ccc1,112.7
C-C,C=C(C)c1c[c]ccc1 + [CH]=CCC(=O)O,116.8

**O=C1CC(Oc2ccccc2)CO1**

bond,radicals formed,enthalpy of homolysis (kcal/mol)
C-O,O=C1C[CH]CO1 + [O]c1ccccc1,66.1
C-H,O=C1C[C](Oc2ccccc2)CO1 + [H],96.8
C-H,O=C1CC(Oc2ccccc2)[CH]O1 + [H],97.2
C-H,O=C1[CH]C(Oc2ccccc2)CO1 + [H],97.9
C-O,[O]C1COC(=O)C1 + [c]1ccccc1,102.9
C-H,O=C1CC(Oc2[c]cccc2)CO1 + [H],112.0
C-H,O=C1CC(Oc2c[c]ccc2)CO1 + [H],112.7
C-H,O=C1CC(Oc2cc[c]cc2)CO1 + [H],113.8

**CC(C)C1CC1C=CB(O)O**

bond,radicals formed,enthalpy of homolysis (kcal/mol)
C-C,[CH3] + C[CH]C1CC1C=CB(O)O,87.5
C-H,CC(C)C1C[C]1C=CB(O)O + [H],94.7
C-H,C[C](C)C1CC1C=CB(O)O + [H],96.4
C-C,C[CH]C + OB(O)C=CC1[CH]C1,98.3
C-H,[CH2]C(C)C1CC1C=CB(O)O + [H],101.8
C-H,CC(C)C1CC1[C]=CB(O)O + [H],105.5
C-H,CC(C)C1CC1C=[C]B(O)O + [H],106.2
C-H,CC(C)[C]1CC1C=CB(O)O + [H],106.3
C-C,CC(C)C1[CH]C1 + [CH]=CB(O)O,110.2
C-H,CC(C)C1[CH]C1C=CB(O)O + [H],110.2
O-H,CC(C)C1CC1C=CB([O])O + [H],115.7
C-B,[CH]=CC1CC1C(C)C + O[B]O,118.5
B-O,CC(C)C1CC1C=C[B]O + [OH],149.8